Conformers (computed, gas phase, atoms numbered as in the SMILES, hydrogens last, ±0.1 kcal/mol)

C=C[C@@H]1CCC[C@@H]1/N=N/[C@H]1C[C@@H]1C:

conformer	shape	energy above the lowest (kcal/mol)
1	C1-C2-C3-C4 -122°; C6-C7-N8-N9 124°; N8-N9-C10-C11 148°	0.00
2	C1-C2-C3-C4 -121°; C6-C7-N8-N9 122°; N8-N9-C10-C11 147°	0.00
3	C1-C2-C3-C4 -6°; C6-C7-N8-N9 130°; N8-N9-C10-C11 148°	0.62
4	C1-C2-C3-C4 -116°; C6-C7-N8-N9 128°; N8-N9-C10-C11 148°	1.54

C=C[C@@H]1CCC[C@@H]1/N=N/[C@H]1C[C@H]1C:

conformer	shape	energy above the lowest (kcal/mol)
1	C1-C2-C3-C4 -122°; C6-C7-N8-N9 125°; N8-N9-C10-C11 148°	0.00
2	C1-C2-C3-C4 -123°; C6-C7-N8-N9 130°; N8-N9-C10-C11 151°	0.09
3	C1-C2-C3-C4 -8°; C6-C7-N8-N9 138°; N8-N9-C10-C11 151°	0.56
4	C1-C2-C3-C4 -4°; C6-C7-N8-N9 118°; N8-N9-C10-C11 146°	1.55

C=C[C@@H]1CCC[C@@H]1NC:

conformer	shape	energy above the lowest (kcal/mol)
1	C1-C2-C3-C4 1°; C6-C7-N8-C9 81°	0.00
2	C1-C2-C3-C4 6°; C6-C7-N8-C9 179°	1.06
3	C1-C2-C3-C4 -117°; C6-C7-N8-C9 74°	1.50
4	C1-C2-C3-C4 -2°; C6-C7-N8-C9 160°	1.91
5	C1-C2-C3-C4 -16°; C6-C7-N8-C9 68°	2.28

C=C[C@@H]1CCC[C@H]1NC(=O)c1cscn1:

conformer	shape	energy above the lowest (kcal/mol)
1	C1-C2-C3-C4 -127°; C6-C7-N8-C9 56°; C7-N8-C9-O10 -3°; N8-C9-C11-C12 179°	0.00
2	C1-C2-C3-C4 2°; C6-C7-N8-C9 -169°; C7-N8-C9-O10 0°; N8-C9-C11-C12 -180°	0.58
3	C1-C2-C3-C4 115°; C6-C7-N8-C9 -81°; C7-N8-C9-O10 2°; N8-C9-C11-C12 -180°	0.74
4	C1-C2-C3-C4 -3°; C6-C7-N8-C9 57°; C7-N8-C9-O10 -1°; N8-C9-C11-C12 -180°	0.77
5	C1-C2-C3-C4 -137°; C6-C7-N8-C9 -170°; C7-N8-C9-O10 0°; N8-C9-C11-C12 -179°	1.10

C=C[C@@H]1CCC[C@H]1[Si](C)(C)C:

conformer	shape	energy above the lowest (kcal/mol)
1	C1-C2-C3-C4 -118°; C6-C7-Si8-C9 -63°	0.00
2	C1-C2-C3-C4 -5°; C6-C7-Si8-C9 54°	0.96
3	C1-C2-C3-C4 124°; C6-C7-Si8-C9 55°	1.17
4	C1-C2-C3-C4 104°; C6-C7-Si8-C9 65°	1.55

C=C[C@@H]1CCC[C@@]2(/C=N/[C@@]3(Cl)C[C@@H](C)C[C@H](C(C)C)C3)S[C@@H]12:

conformer	shape	energy above the lowest (kcal/mol)
1	C1-C2-C3-C4 -115°; C6-C7-C8-N9 3°; C8-N9-C10-Cl11 7°; C15-C16-C17-C18 -176°	0.00
2	C1-C2-C3-C4 114°; C6-C7-C8-N9 -131°; C8-N9-C10-Cl11 -6°; C15-C16-C17-C18 -176°	0.69
3	C1-C2-C3-C4 105°; C6-C7-C8-N9 -129°; C8-N9-C10-Cl11 -4°; C15-C16-C17-C18 63°	1.45
4	C1-C2-C3-C4 -122°; C6-C7-C8-N9 -129°; C8-N9-C10-Cl11 -4°; C15-C16-C17-C18 64°	3.09
5	C1-C2-C3-C4 -112°; C6-C7-C8-N9 -126°; C8-N9-C10-Cl11 -176°; C15-C16-C17-C18 63°	5.80